Bond lengths and angles of N[C@]1(S)C[C@@H](S)C[C@H](NO)C1, calculated (isolated molecules, atoms numbered as in the SMILES, hydrogens last)

| bond | length (Å) |
| --- | --- |
| N1-C2 | 1.453 |
| C2-S3 | 1.850 |
| C2-C4 | 1.528 |
| C4-C5 | 1.526 |
| C5-S6 | 1.815 |
| C5-C7 | 1.525 |
| C7-C8 | 1.527 |
| C8-N9 | 1.464 |
| N9-O10 | 1.445 |
| C8-C11 | 1.534 |
| C11-C2 | 1.527 |

| angle | value (degrees) |
| --- | --- |
| N1-C2-S3 | 107.6 |
| N1-C2-C4 | 108.9 |
| N1-C2-C11 | 109.6 |
| S3-C2-C4 | 109.7 |
| S3-C2-C11 | 110.0 |
| C4-C2-C11 | 110.9 |
| C2-C4-C5 | 111.6 |
| C4-C5-S6 | 111.6 |
| C4-C5-C7 | 111.0 |
| S6-C5-C7 | 112.0 |
| C5-C7-C8 | 112.4 |
| C7-C8-N9 | 108.2 |
| C7-C8-C11 | 111.1 |
| N9-C8-C11 | 114.6 |